**Electron affinities of radicals, computed (isolated molecules, 298.15 K, from a machine-learned potential, ±0.5 kcal/mol)**

radical: anion; electron affinity (kcal/mol)
- [O]Nc1c[nH]nc1SCc1ccccc1: [O-]Nc1c[nH]nc1SCc1ccccc1; 23.3
- O[N]c1c[nH]nc1SCc1ccccc1: O[N-]c1c[nH]nc1SCc1ccccc1; 30.6
- C=CC1=CC=C(OC)[N]1: C=Cc1ccc(OC)[n-]1; 41.6
- CSN1CCOC([S])C1: CSN1CCOC([S-])C1; 56.0
- [NH]C(=O)c1cc[nH]c1Cl: [NH-]C(=O)c1cc[nH]c1Cl; 65.4
- ONC1=C[N]N=C1SCc1ccccc1: ONc1c[n-]nc1SCc1ccccc1; 65.8
- NC(=O)C1=C(Cl)[N]C=C1: NC(=O)c1cc[n-]c1Cl; 70.1
- O=C([N]CF)NCBr: O=C([N-]CF)NCBr; 78.0
- O=C(O)[CH]C(=O)OP(=O)(O)O: O=C(O)[CH-]C(=O)OP(=O)(O)O; 92.0
- [O]P(=O)(O)OC(=O)CC(=O)O: O=C(O)CC(=O)OP(=O)([O-])O; 115.3
- [O]C(=O)CC(=O)OP(=O)(O)O: O=C([O-])CC(=O)OP(=O)(O)O; 117.7